Conformers of Cc1cc(C)n(/C=C(\CCO)C(=O)O[C@@H]2CCCNCO2)n1 (calculated, gas phase, atoms numbered as in the SMILES, hydrogens last, ±0.1 kcal/mol):

{"conformer": "1", "shape": "C4-N6-C7-C8 161°; C7-C8-C9-C10 97°; C8-C9-C10-O11 -56°; C9-C10-O11-H35 -32°; C7-C8-C12-O13 4°; hydrogen bond O11-H···N22 1.97 Å", "energy_above_the_lowest_kcal_per_mol": 0.00}
{"conformer": "2", "shape": "C4-N6-C7-C8 178°; C7-C8-C9-C10 81°; C8-C9-C10-O11 63°; C9-C10-O11-H35 -70°; C7-C8-C12-O13 8°; hydrogen bond N19-H···O11 2.28 Å", "energy_above_the_lowest_kcal_per_mol": 2.87}
{"conformer": "3", "shape": "C4-N6-C7-C8 171°; C7-C8-C9-C10 92°; C8-C9-C10-O11 177°; C9-C10-O11-H35 -63°; C7-C8-C12-O13 2°", "energy_above_the_lowest_kcal_per_mol": 3.46}
{"conformer": "4", "shape": "C4-N6-C7-C8 -170°; C7-C8-C9-C10 99°; C8-C9-C10-O11 -62°; C9-C10-O11-H35 174°; C7-C8-C12-O13 -178°", "energy_above_the_lowest_kcal_per_mol": 4.90}
{"conformer": "5", "shape": "C4-N6-C7-C8 -170°; C7-C8-C9-C10 102°; C8-C9-C10-O11 -63°; C9-C10-O11-H35 174°; C7-C8-C12-O13 180°", "energy_above_the_lowest_kcal_per_mol": 6.58}